## Enthalpies of isomers, calculated (gas phase, 298.15 K)

### C13H14S (±0.03 eV)

isomer: ΔH relative to the lowest isomer listed (eV)
- CCc1ccc2cccc(SC)c2c1: 0.000
- C#C[C@@H](C=C)C[C@H](C=C)c1cccs1: 3.509

### C8H7NO (±0.009 eV)

- C#CC/C=C/C(=O)CC#N: 0.000
- C#CC/C=C\C(=O)CC#N: 0.090

### C13H13FO2 (±0.011 eV)

- O=C1[C@H]([C@@H]2CO2)CC[C@@H]1c1ccc(F)cc1: 0.000
- O=C1[C@@H](c2ccc(F)cc2)CC[C@@H]1[C@H]1CO1: 0.045
- O=C1[C@@H](c2ccc(F)cc2)CC[C@@H]1[C@@H]1CO1: 0.046
- O=C1[C@H]([C@H]2CO2)CC[C@@H]1c1ccc(F)cc1: 0.052